**Geometry of N[C@]12C[C@H](CBr)[C@H]([C@H](O)c3ccccc3)CO[C@H]1CCS2, C16H22BrNO2S, computed (gas phase, Å, at the energy minimum)**

43
N[C@]12C[C@H](CBr)[C@H]([C@H](O)c3ccccc3)CO[C@H]1CCS2
N -3.299 2.151 -0.223
C -2.201 1.523 -0.944
C -2.158 0.059 -0.496
C -1.029 -0.791 -1.098
C -1.560 -2.194 -1.322
Br -0.278 -3.339 -2.256
C 0.281 -0.747 -0.293
C 0.353 -1.731 0.879
O -0.716 -1.439 1.774
C 1.705 -1.683 1.557
C 1.911 -0.970 2.735
C 3.177 -0.920 3.314
C 4.245 -1.578 2.718
C 4.044 -2.295 1.542
C 2.780 -2.350 0.968
C 0.572 0.678 0.168
O 0.276 1.621 -0.852
C -0.922 2.340 -0.650
C -0.898 3.491 -1.637
C -1.096 2.870 -3.013
S -2.398 1.620 -2.789
H -3.523 3.045 -0.640
H -4.133 1.584 -0.315
H -3.121 -0.376 -0.785
H -2.127 0.032 0.593
H -0.807 -0.376 -2.082
H -1.803 -2.709 -0.397
H -2.430 -2.176 -1.971
H 1.081 -1.050 -0.974
H 0.227 -2.740 0.476
H -0.653 -2.047 2.515
H 1.083 -0.448 3.194
H 3.326 -0.363 4.229
H 5.227 -1.538 3.167
H 4.869 -2.816 1.077
H 2.621 -2.915 0.058
H 1.629 0.786 0.407
H -0.002 0.911 1.069
H -0.981 2.684 0.388
H -1.711 4.184 -1.415
H 0.046 4.030 -1.566
H -0.183 2.389 -3.355
H -1.426 3.592 -3.756

Rotational constants (GHz): 0.289, 0.168, 0.124